Conformers (computed, gas phase, atoms numbered as in the SMILES, hydrogens last, from a machine-learned potential, ±0.1 kcal/mol)

O=C(O)CNC(=O)c1cccc(C(F)(F)F)c1

conformer: shape | ΔE (kcal/mol)
1: O1-C2-O3-H18 0°; O1-C2-C4-N5 3°; C2-C4-N5-C6 -174°; C4-N5-C6-O7 -2°; N5-C6-C8-C9 -162° | 0.00
2: O1-C2-O3-H18 0°; O1-C2-C4-N5 -3°; C2-C4-N5-C6 173°; C4-N5-C6-O7 3°; N5-C6-C8-C9 -18° | 0.17
3: O1-C2-O3-H18 0°; O1-C2-C4-N5 8°; C2-C4-N5-C6 81°; C4-N5-C6-O7 10°; N5-C6-C8-C9 161° | 0.97
4: O1-C2-O3-H18 -1°; O1-C2-C4-N5 8°; C2-C4-N5-C6 84°; C4-N5-C6-O7 11°; N5-C6-C8-C9 -20° | 1.33
5: O1-C2-O3-H18 -180°; O1-C2-C4-N5 -121°; C2-C4-N5-C6 -77°; C4-N5-C6-O7 5°; N5-C6-C8-C9 25°; hydrogen bond O3-H···O7 1.76 Å | 1.79

NCCSCC(F)(F)F

1: H10-N1-C2-C3 168°; N1-C2-C3-S4 59°; C2-C3-S4-C5 -93°; C3-S4-C5-C6 -89°; S4-C5-C6-F7 -180° | 0.00
2: H10-N1-C2-C3 -174°; N1-C2-C3-S4 73°; C2-C3-S4-C5 -74°; C3-S4-C5-C6 -80°; S4-C5-C6-F7 64° | 0.18
3: H10-N1-C2-C3 -53°; N1-C2-C3-S4 60°; C2-C3-S4-C5 73°; C3-S4-C5-C6 85°; S4-C5-C6-F7 179° | 0.21
4: H10-N1-C2-C3 -62°; N1-C2-C3-S4 70°; C2-C3-S4-C5 -156°; C3-S4-C5-C6 -79°; S4-C5-C6-F7 180° | 0.67
5: H10-N1-C2-C3 -58°; N1-C2-C3-S4 175°; C2-C3-S4-C5 62°; C3-S4-C5-C6 75°; S4-C5-C6-F7 -64° | 1.04

C#CCc1ccc(Cc2ccccc2)s1

1: C2-C3-C4-C5 -1°; C6-C7-C8-C9 -124°; C7-C8-C9-C10 -123° | 0.00
2: C2-C3-C4-C5 1°; C6-C7-C8-C9 4°; C7-C8-C9-C10 -92° | 0.04
3: C2-C3-C4-C5 -127°; C6-C7-C8-C9 -115°; C7-C8-C9-C10 -119° | 0.51
4: C2-C3-C4-C5 -117°; C6-C7-C8-C9 125°; C7-C8-C9-C10 134° | 0.56
5: C2-C3-C4-C5 1°; C6-C7-C8-C9 -66°; C7-C8-C9-C10 -70° | 0.88

C=CN1C[C@H](N)CC1=O

1: C1-C2-N3-C4 0°; C4-C5-N6-H16 67° | 0.00
2: C1-C2-N3-C4 1°; C4-C5-N6-H16 -58° | 0.14
3: C1-C2-N3-C4 0°; C4-C5-N6-H16 -69° | 0.15
4: C1-C2-N3-C4 0°; C4-C5-N6-H16 63° | 0.45
5: C1-C2-N3-C4 -175°; C4-C5-N6-H16 -58° | 3.46

OCC/C=N/CCc1ccccc1

1: H14-O1-C2-C3 -62°; O1-C2-C3-C4 62°; C2-C3-C4-N5 -9°; C4-N5-C6-C7 -108°; N5-C6-C7-C8 65°; hydrogen bond O1-H···N5 2.09 Å | 0.00
2: H14-O1-C2-C3 63°; O1-C2-C3-C4 -62°; C2-C3-C4-N5 8°; C4-N5-C6-C7 -118°; N5-C6-C7-C8 -176°; hydrogen bond O1-H···N5 2.10 Å | 1.11
3: H14-O1-C2-C3 92°; O1-C2-C3-C4 -60°; C2-C3-C4-N5 -96°; C4-N5-C6-C7 -108°; N5-C6-C7-C8 63° | 1.59
4: H14-O1-C2-C3 -61°; O1-C2-C3-C4 70°; C2-C3-C4-N5 -116°; C4-N5-C6-C7 -116°; N5-C6-C7-C8 62° | 1.64
5: H14-O1-C2-C3 -64°; O1-C2-C3-C4 63°; C2-C3-C4-N5 -10°; C4-N5-C6-C7 -122°; N5-C6-C7-C8 -60°; hydrogen bond O1-H···N5 2.11 Å | 2.83

CC(=O)NCC(=O)C(=O)Cc1ccc(N)cc1

1: C1-C2-N4-C5 173°; C2-N4-C5-C6 -80°; N4-C5-C6-O7 136°; C5-C6-C8-O9 -33°; C6-C8-C10-C11 -82° | 0.00
2: C1-C2-N4-C5 176°; C2-N4-C5-C6 -174°; N4-C5-C6-O7 0°; C5-C6-C8-O9 -14°; C6-C8-C10-C11 -76° | 0.79
3: C1-C2-N4-C5 170°; C2-N4-C5-C6 -72°; N4-C5-C6-O7 -8°; C5-C6-C8-O9 27°; C6-C8-C10-C11 74° | 1.32
4: C1-C2-N4-C5 173°; C2-N4-C5-C6 -93°; N4-C5-C6-O7 -5°; C5-C6-C8-O9 27°; C6-C8-C10-C11 68° | 1.62
5: C1-C2-N4-C5 179°; C2-N4-C5-C6 180°; N4-C5-C6-O7 0°; C5-C6-C8-O9 0°; C6-C8-C10-C11 -179° | 2.28